## Torsional profiles of O=[N+]([O-])C1=CCC1 (calculated, gas phase, the rest relaxed at each angle, atoms numbered as in the SMILES, hydrogens last, ±0.4 kJ/mol)

O1-N2-C4-C5 angle (degrees): torsional energy (kJ/mol)
0: 0.0
30: 4.2
60: 14.5
90: 21.7
120: 14.3
150: 4.0
180: 0.0
210: 4.0
240: 14.3
270: 21.7
300: 14.5
330: 4.2